Reaction energies (computed, isolated molecules, 298.15 K, ±2 kJ/mol):

reaction,type,ΔH (kJ/mol)
N#CC1CCCC1Br + O (water) → NC(=O)C1CCCC1Br,addition of water to the C≡N bond,-78.7
N#CC1CCCC1C=O + CN (methylamine) → CN=CC1CCCC1C#N + O (water),imine formation with methylamine,-23.0
N#CC1CCCC1Cl + O (water) → NC(=O)C1CCCC1Cl,addition of water to the C≡N bond,-78.3
N#CC1CCCC1S + O (water) → NC(=O)C1CCCC1S,addition of water to the C≡N bond,-77.9
NC(=O)C1CCCC1F + ClCl (chlorine) → NC(=O)C1CC(Cl)CC1F + Cl (hydrogen chloride),chlorination of a saturated carbon,-126.9
NC(=O)C1CCCC1N + C (methane) → CC1CCCC1N + NC=O (formamide),exchange of groups with methane,49.0